**Computed enthalpies of isomers (gas phase, 298.15 K)**

**C10H18O3S (±0.6 kcal/mol)**

{"isomer": "C=C[C@H](OC/C=C/S(C)(=O)=O)C(C)C", "relative_enthalpy_kcal_per_mol": 23.2}
{"isomer": "C=C(CO/C=C/S(C)(=O)=O)C(C)(C)C", "relative_enthalpy_kcal_per_mol": 18.6}
{"isomer": "C=C[C@H](CCO)C[C@@H](C=C)S(C)(=O)=O", "relative_enthalpy_kcal_per_mol": 16.1}
{"isomer": "C=C[C@H](OC(=O)CC(C)(C)C)[S@@](C)=O", "relative_enthalpy_kcal_per_mol": 0.9}
{"isomer": "C=C[C@H](OC(=O)C[S@](C)=O)C(C)(C)C", "relative_enthalpy_kcal_per_mol": 0.0}

**C3H4BN3O3S (±0.2 kcal/mol)**

{"isomer": "O/N=C/OB(O)c1nncs1", "relative_enthalpy_kcal_per_mol": 1.4}
{"isomer": "O/N=C\\OB(O)c1nncs1", "relative_enthalpy_kcal_per_mol": 0.0}

**C7H13Cl (±0.4 kcal/mol)**

{"isomer": "ClCCCCC1CC1", "relative_enthalpy_kcal_per_mol": 12.1}
{"isomer": "C[C@H](CCl)CC1CC1", "relative_enthalpy_kcal_per_mol": 9.9}
{"isomer": "C[C@H](CCCl)C1CC1", "relative_enthalpy_kcal_per_mol": 9.7}
{"isomer": "CC(C)(CCl)C1CC1", "relative_enthalpy_kcal_per_mol": 9.0}
{"isomer": "C[C@H](Cl)CCC1CC1", "relative_enthalpy_kcal_per_mol": 8.4}
{"isomer": "C=CCCCCCCl", "relative_enthalpy_kcal_per_mol": 6.2}
{"isomer": "CC(C)(Cl)CC1CC1", "relative_enthalpy_kcal_per_mol": 5.7}
{"isomer": "CC(C)C/C=C/CCl", "relative_enthalpy_kcal_per_mol": 2.8}
{"isomer": "C/C(=C\\CCl)C(C)C", "relative_enthalpy_kcal_per_mol": 2.1}
{"isomer": "CC(C)(C)/C=C/CCl", "relative_enthalpy_kcal_per_mol": 1.1}
{"isomer": "CC(C)(C)C/C=C\\Cl", "relative_enthalpy_kcal_per_mol": 0.9}
{"isomer": "C/C(Cl)=C/C(C)(C)C", "relative_enthalpy_kcal_per_mol": 0.0}